## Electron affinities of radicals, calculated (gas phase, 298.15 K, from a machine-learned potential, ±0.5 kcal/mol)

radical: anion, electron affinity (kcal/mol)
[NH]c1snnc1[N+](=O)[O-]: [NH-]c1snnc1[N+](=O)[O-], 84.9